Heats of reaction, computed (isolated molecules, 298.15 K, from a machine-learned potential, ±0.6 kcal/mol)

| reaction | type | heat of reaction (kcal/mol) | Gibbs energy of reaction (kcal/mol) |
| --- | --- | --- | --- |
| CC#CC(Cl)CO + water (O) -> CC#CC(O)CO + hydrogen chloride (Cl) | exchange of chlorine for hydroxyl | 4.0 | 4.7 |
| CC#CC(Cl)Cc1ccc(C(F)(F)F)cc1 + chlorine (ClCl) -> CC#CC(Cl)Cc1ccc(C(F)(F)F)c(Cl)c1 + hydrogen chloride (Cl) | chlorination of the aromatic ring | -26.4 | -25.4 |
| CC#CCC(C)Cl + chlorine (ClCl) -> CC#CCC(Cl)CCl + hydrogen chloride (Cl) | chlorination of a saturated carbon | -27.1 | -26.3 |